Computed torsional energies (gas phase, the rest relaxed at each angle, atoms numbered as in the SMILES, hydrogens last, from a machine-learned potential, ±0.4 kJ/mol)

COc1ccc(C#[N+][O-])cc1:

C1-O2-C3-C4 angle (degrees)	relative energy (kJ/mol)
-120	14
-60	13
0	0
60	13
120	14
180	0

CCNC(C)=O:

C2-N3-C4-C5 angle (degrees)	relative energy (kJ/mol)
-120	32
-60	27
0	11
60	27
120	32
180	0